# Reaction enthalpies from bond strengths (computed, isolated molecules, 298.15 K, bond dissociation enthalpies in kcal/mol, ±0.7 kcal/mol)

CSc1ccc(C(OC(F)(F)F)c2ccccc2)cc1 + CCl → C + FC(F)(F)OC(c1ccccc1)c1ccc(SCCl)cc1; broken H-C in CSc1ccc(C(OC(F)(F)F)c2ccccc2)cc1 94.1, C-Cl in CCl 83.6; formed H-C in C 104.7, C-Cl in FC(F)(F)OC(c1ccccc1)c1ccc(SCCl)cc1 75.1; ΔH 177.7 - 179.8 = -2.1 kcal/mol

CSc1ccc(NO)c(C(=O)c2ncnn2CN)c1Br + CCl → CBr + CSc1ccc(NO)c(C(=O)c2ncnn2CN)c1Cl; broken Br-C in CSc1ccc(NO)c(C(=O)c2ncnn2CN)c1Br 73.9, C-Cl in CCl 83.6; formed Br-C in CBr 70.2, C-Cl in CSc1ccc(NO)c(C(=O)c2ncnn2CN)c1Cl 89.2; ΔH 157.5 - 159.4 = -1.9 kcal/mol